**Heats of reaction, calculated (isolated molecules, 298.15 K, ±0.6 kcal/mol)**

reaction: heat of reaction (kcal/mol) | ΔG (kcal/mol) | log10 K
- CC(=O)CC(=O)CC1CC1 + CN ⇌ CN=C(CC(C)=O)CC1CC1 + O: -0.4 | 0.9 | -0.7
- CC(=O)CC(=O)CC1CC1 + [H][H] ⇌ CC(=O)CC(=O)CC(C)C: -38.2 | -30.0 | 22.0
- CC(=O)CC(=O)CS(C)(=O)=O + C ⇌ CC + CS(=O)(=O)CC(=O)CC=O: 11.0 | 9.5 | -6.9
- CC(=O)CC(=O)CS(C)(=O)=O + CN ⇌ CN=C(CC(C)=O)CS(C)(=O)=O + O: -5.0 | -3.4 | 2.5
- CC(=O)CC(=O)S + ClCl ⇌ CC(=O)C(Cl)C(=O)S + Cl: -23.6 | -23.0 | 16.9
- CC(=O)CC(=O)S + CN ⇌ CN=C(C)CC(=O)S + O: -2.1 | -1.3 | 0.9